## Calculated proton affinities of CC(=O)c1ccnc(F)c1 (gas phase, 298.15 K, machine-learned potential, ±0.02 eV)

ion formed: atom, proton affinity (eV)
- CC(=O)c1cc[nH+]c(F)c1: N, 9.066
- CC(=[OH+])c1ccnc(F)c1: O, 8.269